Computed bond lengths and angles (gas phase, atoms numbered as in the SMILES, hydrogens last)

**O=C(N[C@H]1CCCCCSC1)N[C@H]1CCCC[C@@H]1Cl**

bond: length (Å)
- O1=C2: 1.220
- C2-N3: 1.367
- N3-C4: 1.461
- C4-C5: 1.524
- C5-C6: 1.540
- C6-C7: 1.528
- C7-C8: 1.530
- C8-C9: 1.532
- C9-S10: 1.820
- S10-C11: 1.799
- C2-N12: 1.378
- N12-C13: 1.449
- C13-C14: 1.527
- C14-C15: 1.527
- C15-C16: 1.525
- C16-C17: 1.523
- C17-C18: 1.520
- C18-Cl19: 1.802
- C11-C4: 1.525
- C18-C13: 1.537

angle: value (degrees)
- O1-C2-N3: 122.7
- O1-C2-N12: 121.5
- N3-C2-N12: 115.8
- C2-N3-C4: 120.4
- N3-C4-C5: 108.2
- N3-C4-C11: 108.8
- C5-C4-C11: 113.7
- C4-C5-C6: 114.6
- C5-C6-C7: 115.4
- C6-C7-C8: 117.9
- C7-C8-C9: 115.2
- C8-C9-S10: 117.5
- C9-S10-C11: 105.4
- S10-C11-C4: 115.9

**O=C(N[C@H]1CCCCCSC1)N[C@@H]1CCCC[C@H]1Cl**

bond: length (Å)
- O1=C2: 1.218
- C2-N3: 1.374
- N3-C4: 1.460
- C4-C5: 1.529
- C5-C6: 1.538
- C6-C7: 1.528
- C7-C8: 1.530
- C8-C9: 1.532
- C9-S10: 1.818
- S10-C11: 1.800
- C2-N12: 1.385
- N12-C13: 1.455
- C13-C14: 1.529
- C14-C15: 1.523
- C15-C16: 1.524
- C16-C17: 1.527
- C17-C18: 1.518
- C18-Cl19: 1.803
- C11-C4: 1.521
- C18-C13: 1.519

angle: value (degrees)
- O1-C2-N3: 123.2
- O1-C2-N12: 123.1
- N3-C2-N12: 113.7
- C2-N3-C4: 119.3
- N3-C4-C5: 111.8
- N3-C4-C11: 107.0
- C5-C4-C11: 114.1
- C4-C5-C6: 114.6
- C5-C6-C7: 115.6
- C6-C7-C8: 117.8
- C7-C8-C9: 115.2
- C8-C9-S10: 117.5
- C9-S10-C11: 105.6
- S10-C11-C4: 116.4